## Calculated conformers (gas phase, atoms numbered as in the SMILES, hydrogens last, ±0.4 kJ/mol)

### CCO[C@]1(S(C)(=O)=O)C[C@H]2CN[C@H]2[C@@H]1S(N)(=O)=O

| conformer | shape | relative energy (kJ/mol) |
| --- | --- | --- |
| 1 | C1-C2-O3-C4 -170°; C2-O3-C4-S5 79°; O3-C4-S5-C6 42°; C13-C14-S15-N16 -54°; C14-S15-N16-H35 -86° | 0.00 |
| 2 | C1-C2-O3-C4 -170°; C2-O3-C4-S5 78°; O3-C4-S5-C6 34°; C13-C14-S15-N16 67°; C14-S15-N16-H35 -131° | 4.85 |
| 3 | C1-C2-O3-C4 174°; C2-O3-C4-S5 156°; O3-C4-S5-C6 35°; C13-C14-S15-N16 63°; C14-S15-N16-H35 -131° | 6.15 |
| 4 | C1-C2-O3-C4 173°; C2-O3-C4-S5 79°; O3-C4-S5-C6 36°; C13-C14-S15-N16 56°; C14-S15-N16-H35 -111°; hydrogen bond N12-H···O8 2.28 Å | 11.37 |

### CCO[C@]1(S(C)(=O)=O)C[C@H]2CN[C@@H]2[C@@H]1S(N)(=O)=O

| conformer | shape | relative energy (kJ/mol) |
| --- | --- | --- |
| 1 | C1-C2-O3-C4 -95°; C2-O3-C4-S5 130°; O3-C4-S5-C6 44°; C13-C14-S15-N16 50°; C14-S15-N16-H35 73°; hydrogen bond N16-H···N12 2.24 Å | 0.00 |
| 2 | C1-C2-O3-C4 -150°; C2-O3-C4-S5 -59°; O3-C4-S5-C6 -52°; C13-C14-S15-N16 53°; C14-S15-N16-H35 -79°; hydrogen bond N16-H···N12 2.22 Å | 4.39 |
| 3 | C1-C2-O3-C4 -171°; C2-O3-C4-S5 94°; O3-C4-S5-C6 49°; C13-C14-S15-N16 -179°; C14-S15-N16-H35 -141° | 6.08 |

### CCO[C@]1(S(C)(=O)=O)C[C@@H]2CN[C@@H]2[C@H]1S(N)(=O)=O

| conformer | shape | relative energy (kJ/mol) |
| --- | --- | --- |
| 1 | C1-C2-O3-C4 -161°; C2-O3-C4-S5 82°; O3-C4-S5-C6 53°; C13-C14-S15-N16 67°; C14-S15-N16-H35 -140°; hydrogen bond N16-H···O7 2.03 Å | 0.00 |
| 2 | C1-C2-O3-C4 157°; C2-O3-C4-S5 -93°; O3-C4-S5-C6 65°; C13-C14-S15-N16 66°; C14-S15-N16-H35 -143°; hydrogen bond N16-H···O7 1.98 Å | 1.21 |
| 3 | C1-C2-O3-C4 144°; C2-O3-C4-S5 -79°; O3-C4-S5-C6 -59°; C13-C14-S15-N16 -178°; C14-S15-N16-H35 -96°; hydrogen bond N16-H···O7 2.08 Å | 6.44 |
| 4 | C1-C2-O3-C4 -136°; C2-O3-C4-S5 79°; O3-C4-S5-C6 54°; C13-C14-S15-N16 -178°; C14-S15-N16-H35 -96°; hydrogen bond N16-H···O7 2.06 Å | 7.98 |
| 5 | C1-C2-O3-C4 172°; C2-O3-C4-S5 76°; O3-C4-S5-C6 47°; C13-C14-S15-N16 -62°; C14-S15-N16-H35 -103° | 9.11 |